Conformers of C[C@H]1CCC[C@H](OC[C@]23CC[C@@H](/C=N/O)[C@H]2CCCN3)CC1 (calculated, gas phase, atoms numbered as in the SMILES, hydrogens last, ±0.4 kJ/mol)

| conformer | shape | relative energy (kJ/mol) |
| --- | --- | --- |
| 1 | C5-C6-O7-C8 163°; C6-O7-C8-C9 172°; O7-C8-C9-C10 173°; C11-C12-C13-N14 0°; C13-N14-O15-H42 180°; C8 on C9 equatorial; C10 on C9 axial; C12 on C16 equatorial | 0.0 |
| 2 | C5-C6-O7-C8 -66°; C6-O7-C8-C9 -166°; O7-C8-C9-C10 -65°; C11-C12-C13-N14 -139°; C13-N14-O15-H42 -178°; C8 on C9 axial; C10 on C9 equatorial; C12 on C16 axial | 9.3 |
| 3 | C5-C6-O7-C8 154°; C6-O7-C8-C9 170°; O7-C8-C9-C10 57°; C11-C12-C13-N14 -7°; C13-N14-O15-H42 -180°; C8 on C9 axial; C10 on C9 equatorial; C12 on C16 axial | 13.7 |
| 4 | C5-C6-O7-C8 156°; C6-O7-C8-C9 173°; O7-C8-C9-C10 -69°; C11-C12-C13-N14 -2°; C13-N14-O15-H42 179°; C8 on C9 equatorial; C10 on C9 axial; C12 on C16 equatorial | 15.8 |
| 5 | C5-C6-O7-C8 65°; C6-O7-C8-C9 175°; O7-C8-C9-C10 161°; C11-C12-C13-N14 -122°; C13-N14-O15-H42 -180°; C8 on C9 equatorial; C10 on C9 axial; C12 on C16 equatorial | 17.8 |